**Enthalpies of homolysis (calculated, isolated molecules, 298.15 K, some bonds left out, from a machine-learned potential, ±0.5 kcal/mol)**

C=CC(c1ccc(C(F)(F)F)cc1)S(C)=O

| bond | radicals formed | enthalpy of homolysis (kcal/mol) |
| --- | --- | --- |
| C-F | C=CC(c1ccc([C](F)F)cc1)S(C)=O + fluorine atom ([F]) | 118.8 |
| C-H | C=CC(c1c[c]c(C(F)(F)F)cc1)S(C)=O + hydrogen atom ([H]) | 114.2 |
| C-H | C=CC(c1[c]cc(C(F)(F)F)cc1)S(C)=O + hydrogen atom ([H]) | 113.1 |
| C-H | [CH]=CC(c1ccc(C(F)(F)F)cc1)S(C)=O + hydrogen atom ([H]) | 111.5 |
| C-C | C=CC(c1cc[c]cc1)S(C)=O + F[C](F)F | 110.4 |
| C-H | C=[C]C(c1ccc(C(F)(F)F)cc1)S(C)=O + hydrogen atom ([H]) | 107.2 |
| C-H | [CH2]S(=O)C(C=C)c1ccc(C(F)(F)F)cc1 + hydrogen atom ([H]) | 101.5 |
| C-C | vinyl radical ([CH]=C) + CS(=O)[CH]c1ccc(C(F)(F)F)cc1 | 90.8 |
| C-C | C=C[CH]S(C)=O + FC(F)(F)c1cc[c]cc1 | 88.8 |
| C-H | C=C[C](c1ccc(C(F)(F)F)cc1)S(C)=O + hydrogen atom ([H]) | 81.5 |
| C-S | C=CC([S]=O)c1ccc(C(F)(F)F)cc1 + methyl radical ([CH3]) | 55.5 |
| C-S | C=C[CH]c1ccc(C(F)(F)F)cc1 + C[S]=O | 32.4 |

CCCOC(=O)OCC(C)=O

| bond | radicals formed | enthalpy of homolysis (kcal/mol) |
| --- | --- | --- |
| C-O | CCC[O] + CC(=O)CO[C]=O | 104.0 |
| C-H | [CH2]CCOC(=O)OCC(C)=O + hydrogen atom ([H]) | 101.8 |
| C-O | CCCO[C]=O + CC(=O)C[O] | 101.2 |
| C-H | C[CH]COC(=O)OCC(C)=O + hydrogen atom ([H]) | 99.2 |
| C-H | CC[CH]OC(=O)OCC(C)=O + hydrogen atom ([H]) | 98.9 |
| C-H | [CH2]C(=O)COC(=O)OCCC + hydrogen atom ([H]) | 96.6 |
| C-O | [CH2]CC + CC(=O)COC([O])=O | 91.7 |
| C-C | methyl radical ([CH3]) + [CH2]COC(=O)OCC(C)=O | 91.2 |
| C-C | ethyl radical ([CH2]C) + [CH2]OC(=O)OCC(C)=O | 90.4 |
| C-H | CCCOC(=O)O[CH]C(C)=O + hydrogen atom ([H]) | 89.8 |
| C-C | CCCOC(=O)OC[C]=O + methyl radical ([CH3]) | 85.7 |
| C-O | CCCOC([O])=O + [CH2]C(C)=O | 82.1 |
| C-C | [CH2]OC(=O)OCCC + acetyl radical (C[C]=O) | 82.0 |

CCCC(CO)C(=O)NCc1ccccc1

| bond | radicals formed | enthalpy of homolysis (kcal/mol) |
| --- | --- | --- |
| C-H | CCCC(CO)C(=O)NCc1cc[c]cc1 + hydrogen atom ([H]) | 112.9 |
| C-H | CCCC(CO)C(=O)NCc1c[c]ccc1 + hydrogen atom ([H]) | 112.6 |
| C-H | CCCC(CO)C(=O)NCc1[c]cccc1 + hydrogen atom ([H]) | 112.4 |
| N-H | CCCC(CO)C(=O)[N]Cc1ccccc1 + hydrogen atom ([H]) | 108.9 |
| O-H | CCCC(C[O])C(=O)NCc1ccccc1 + hydrogen atom ([H]) | 106.0 |
| C-H | [CH2]CCC(CO)C(=O)NCc1ccccc1 + hydrogen atom ([H]) | 101.1 |
| C-H | CC[CH]C(CO)C(=O)NCc1ccccc1 + hydrogen atom ([H]) | 99.4 |
| C-N | CCCC([C]=O)CO + [NH]Cc1ccccc1 | 98.9 |
| C-H | C[CH]CC(CO)C(=O)NCc1ccccc1 + hydrogen atom ([H]) | 98.5 |
| C-O | [CH2]C(CCC)C(=O)NCc1ccccc1 + hydroxyl radical ([OH]) | 96.6 |
| C-C | [CH2]NC(=O)C(CO)CCC + phenyl radical ([c]1ccccc1) | 96.5 |
| C-H | CCC[C](CO)C(=O)NCc1ccccc1 + hydrogen atom ([H]) | 93.9 |
| C-H | CCCC([CH]O)C(=O)NCc1ccccc1 + hydrogen atom ([H]) | 93.5 |
| C-C | CCC[CH]CO + O=[C]NCc1ccccc1 | 89.9 |
| C-C | methyl radical ([CH3]) + [CH2]CC(CO)C(=O)NCc1ccccc1 | 89.5 |
| C-C | ethyl radical ([CH2]C) + [CH2]C(CO)C(=O)NCc1ccccc1 | 88.8 |
| C-N | CCCC(CO)C([NH])=O + benzyl radical ([CH2]c1ccccc1) | 85.0 |
| C-C | [CH2]CC + O=C([CH]CO)NCc1ccccc1 | 84.5 |
| C-C | CCC[CH]C(=O)NCc1ccccc1 + [CH2]O | 82.9 |
| C-H | CCCC(CO)C(=O)N[CH]c1ccccc1 + hydrogen atom ([H]) | 82.8 |

OOCC=CS

| bond | radicals formed | enthalpy of homolysis (kcal/mol) |
| --- | --- | --- |
| C-H | OOC[C]=CS + hydrogen atom ([H]) | 108.2 |
| C-H | OOCC=[C]S + hydrogen atom ([H]) | 104.9 |
| C-S | [CH]=CCOO + sulfanyl radical ([SH]) | 87.5 |
| O-H | [O]OCC=CS + hydrogen atom ([H]) | 86.4 |
| S-H | OOCC=C[S] + hydrogen atom ([H]) | 81.4 |
| C-O | [O]O + [CH2]C=CS | 52.9 |
| O-O | hydroxyl radical ([OH]) + [O]CC=CS | 45.3 |

C=CC(N)C(=O)NCC(F)(F)F

| bond | radicals formed | enthalpy of homolysis (kcal/mol) |
| --- | --- | --- |
| C-F | C=CC(N)C(=O)NC[C](F)F + fluorine atom ([F]) | 127.9 |
| N-H | C=CC(N)C(=O)[N]CC(F)(F)F + hydrogen atom ([H]) | 111.6 |
| C-H | [CH]=CC(N)C(=O)NCC(F)(F)F + hydrogen atom ([H]) | 110.6 |
| C-H | C=[C]C(N)C(=O)NCC(F)(F)F + hydrogen atom ([H]) | 110.3 |
| N-H | C=CC([NH])C(=O)NCC(F)(F)F + hydrogen atom ([H]) | 101.5 |
| C-N | C=CC(N)C([NH])=O + [CH2]C(F)(F)F | 100.3 |
| C-N | C=CC(N)[C]=O + [NH]CC(F)(F)F | 99.3 |
| C-H | C=CC(N)C(=O)N[CH]C(F)(F)F + hydrogen atom ([H]) | 96.0 |
| C-C | [CH2]NC(=O)C(N)C=C + F[C](F)F | 92.6 |
| C-C | vinyl radical ([CH]=C) + N[CH]C(=O)NCC(F)(F)F | 88.1 |
| C-H | C=C[C](N)C(=O)NCC(F)(F)F + hydrogen atom ([H]) | 75.5 |
| C-N | C=C[CH]C(=O)NCC(F)(F)F + amino radical ([NH2]) | 74.2 |
| C-C | C=C[CH]N + O=[C]NCC(F)(F)F | 69.1 |

CC(=O)NC(=O)CCC=O

| bond | radicals formed | enthalpy of homolysis (kcal/mol) |
| --- | --- | --- |
| N-H | CC(=O)[N]C(=O)CCC=O + hydrogen atom ([H]) | 112.6 |
| C-N | CC([NH])=O + O=[C]CCC=O | 101.4 |
| C-N | acetyl radical (C[C]=O) + [NH]C(=O)CCC=O | 100.0 |
| C-H | [CH2]C(=O)NC(=O)CCC=O + hydrogen atom ([H]) | 97.9 |
| C-H | CC(=O)NC(=O)[CH]CC=O + hydrogen atom ([H]) | 95.1 |
| C-H | CC(=O)NC(=O)C[CH]C=O + hydrogen atom ([H]) | 93.0 |
| C-H | CC(=O)NC(=O)CC[C]=O + hydrogen atom ([H]) | 90.4 |
| C-C | CC(=O)N[C]=O + [CH2]CC=O | 88.5 |
| C-C | methyl radical ([CH3]) + O=[C]NC(=O)CCC=O | 88.5 |
| C-C | [CH2]CC(=O)NC(C)=O + formyl radical ([CH]=O) | 85.0 |
| C-C | [CH2]C(=O)NC(C)=O + [CH2]C=O | 80.5 |